**Geometry (computed, gas phase, Å, at the energy minimum)**

30
C12H16OS
H 1.790 0.862 0.336
C 2.275 -1.898 -1.589
C 2.287 0.125 -0.275
H -3.235 2.346 2.776
S -4.113 2.085 1.799
H 0.115 -0.058 1.102
H -3.622 0.749 -0.039
C -0.478 -0.343 0.227
H -2.049 0.067 2.472
C 1.599 -0.969 -0.796
H 4.138 -2.469 -2.460
C 3.647 0.273 -0.548
H 5.376 -0.525 -1.537
H -3.473 -0.777 1.891
C -0.897 0.897 -0.548
H -1.448 0.567 -1.433
C 3.625 -1.738 -1.851
C 4.323 -0.649 -1.332
C -1.783 1.793 0.315
H -2.096 2.675 -0.242
H -1.376 -1.997 1.250
H -2.248 -1.457 -0.179
H 4.172 1.126 -0.141
C -1.697 -1.113 0.700
H -1.215 2.151 1.181
C -3.004 1.033 0.818
C -2.590 -0.228 1.567
H -0.025 1.447 -0.900
O 0.280 -1.235 -0.583
H 1.722 -2.739 -1.982
SMILES: S[C@@H]1CC[C@@H](Oc2ccccc2)CC1

21
C6H13ClSi
Si 0.063 0.629 2.629
H 1.077 -0.068 3.449
C 0.404 0.370 0.805
H -1.099 1.402 -2.160
H 0.665 -2.393 -1.294
Cl -1.922 -1.303 -1.800
H 1.174 -1.648 1.030
C -0.277 -0.568 -1.924
C 0.695 -1.334 -1.041
H -0.547 -1.566 0.696
C 0.420 -1.121 0.444
H -1.623 0.760 0.167
H 0.625 1.343 -1.807
H 1.698 -0.967 -1.277
H -0.598 2.185 0.154
H -1.272 0.089 2.963
H 0.087 2.070 2.961
H 1.400 0.784 0.596
C -0.345 0.904 -1.552
C -0.616 1.116 -0.066
H -0.011 -0.683 -2.972
SMILES: [SiH3][C@@H]1CC[C@H](Cl)CC1

31
C12H18Si
C -0.264 -0.618 0.343
C -2.323 0.150 -0.901
H -0.084 -1.430 -3.030
H -3.055 0.955 -0.997
H -0.439 1.044 -4.420
C 2.591 0.278 3.452
H -2.879 -0.742 -0.593
H 1.845 -1.489 4.414
H 1.006 -0.024 -1.292
C 1.771 -0.839 3.554
C 0.852 -1.123 2.548
C 0.734 -0.302 1.428
H -0.801 1.428 -0.058
C 1.565 0.818 1.338
Si -0.989 1.411 -3.097
H -2.415 -0.497 -2.945
H 0.215 -1.994 2.633
C -1.649 -0.134 -2.250
H 3.117 1.979 2.251
C -1.309 0.491 0.186
H 1.131 -1.722 -0.878
C 0.422 -0.901 -0.998
C -0.595 -1.238 -2.084
H -1.816 0.649 1.139
H 3.305 0.503 4.231
H -1.104 -2.168 -1.809
C 2.484 1.107 2.339
H -2.097 2.371 -3.285
H 1.494 1.473 0.478
H 0.080 2.095 -2.337
H -0.794 -1.530 0.639
SMILES: [SiH3][C@@H]1CC[C@H](c2ccccc2)CC1

31
C12H18Si
C 0.364 -0.342 -0.202
H 2.292 -1.550 -4.276
H -1.764 -0.019 -0.167
H -0.664 1.545 -4.349
C 0.742 0.952 0.525
H 1.763 1.234 0.261
H -2.217 -1.214 1.949
H 2.018 -1.745 -1.833
H -0.542 -1.729 2.043
C -0.074 0.822 -3.802
H 0.950 0.099 -5.547
C -0.817 0.375 2.431
C 0.832 0.010 -4.476
H 0.089 1.759 0.178
H -1.513 1.161 2.111
C -1.196 -0.919 1.700
H -0.664 1.474 4.962
H -2.378 -0.183 4.643
H 1.315 0.058 2.392
C -1.053 -0.771 0.188
H -1.303 -1.707 -0.314
Si -0.995 0.201 4.287
C 1.584 -0.914 -3.763
C 0.525 -0.216 -1.695
H 1.051 -1.124 0.139
C 0.600 0.807 2.037
C 1.429 -1.023 -2.384
H 0.862 1.748 2.526
C -0.225 0.709 -2.426
H -0.935 1.348 -1.917
H -0.074 -0.846 4.780
SMILES: [SiH3][C@@H]1CC[C@@H](c2ccccc2)CC1